Electron affinities of radicals (calculated, isolated molecules, 298.15 K, machine-learned potential, ±2 kJ/mol)

radical	anion	electron affinity (kJ/mol)
C1CSCCC2[N]C2C1	C1CSCCC2[N-]C2C1	110
C1CC2=C(CN1)N=N[N]2	C1Cc2[n-]nnc2CN1	310
C1Cc2[nH]nnc2C[N]1	C1Cc2[nH]nnc2C[N-]1	123
C1CC2=N[N]N=C12	C1Cc2n[n-]nc21	307
C1CC2=N[N]N=C2N1	C1Cc2n[n-]nc2N1	232
C1Cc2n[nH]nc2[N]1	C1Cc2n[nH]nc2[N-]1	149
C1CC2=C(CN1)[N]N=N2	C1Cc2nn[n-]c2CN1	310
C1Cc2nn[nH]c2C[N]1	C1Cc2nn[nH]c2C[N-]1	132